Computed bond strengths (gas phase, 298.15 K, some bonds left out, ±2 kJ/mol)

C=C(C)C=COCC(=C)C1CO1

bond: radicals formed, bond dissociation enthalpy (kJ/mol)
C-C: C=[C]C + [CH]=COCC(=C)C1CO1, 478.1
C-H: [CH]=C(C)C=COCC(=C)C1CO1 + [H], 473.5
C-H: [CH]=C(COC=CC(=C)C)C1CO1 + [H], 471.4
C-H: C=C(C)C=[C]OCC(=C)C1CO1 + [H], 458.1
C-C: C=[C]COC=CC(=C)C + [CH]1CO1, 448.6
C-H: C=C(C)[C]=COCC(=C)C1CO1 + [H], 439.0
C-H: C=C(C)C=COCC(=C)C1[CH]O1 + [H], 436.2
C-O: [CH]=CC(=C)C + C=C(C[O])C1CO1, 422.3
C-C: [CH2]OC=CC(=C)C + C=[C]C1CO1, 409.8
C-H: C=C(C)C=COCC(=C)[C]1CO1 + [H], 397.7
C-C: C=[C]C=COCC(=C)C1CO1 + [CH3], 394.0
C-H: [CH2]C(=C)C=COCC(=C)C1CO1 + [H], 380.0
C-H: C=C(C)C=CO[CH]C(=C)C1CO1 + [H], 350.5
C-O: C=C(C)C=C[O] + [CH2]C(=C)C1CO1, 180.6

C=C(C)CC(O)(C#N)C(F)F

C-F: C=C(C)CC(O)(C#N)[CH]F + [F], 505.0
C-H: [CH]=C(C)CC(O)(C#N)C(F)F + [H], 471.2
O-H: C=C(C)CC([O])(C#N)C(F)F + [H], 461.0
C-C: C=C(C)C[C](O)C(F)F + [C]#N, 455.3
C-H: C=C(C)CC(O)(C#N)[C](F)F + [H], 434.0
C-C: C=[C]C + [CH2]C(O)(C#N)C(F)F, 424.1
C-C: C=[C]CC(O)(C#N)C(F)F + [CH3], 421.1
C-H: C=C(C)[CH]C(O)(C#N)C(F)F + [H], 379.2
C-H: [CH2]C(=C)CC(O)(C#N)C(F)F + [H], 373.3
C-O: C=C(C)C[C](C#N)C(F)F + [OH], 364.9
C-C: C=C(C)C[C](O)C#N + F[CH]F, 329.1
C-C: [CH2]C(=C)C + N#C[C](O)C(F)F, 287.8

CC(=O)OCCCCCCl

C-H: CC(=O)OC[CH]CCCCl + [H], 417.2
C-H: CC(=O)OCC[CH]CCCl + [H], 412.6
C-H: [CH2]C(=O)OCCCCCCl + [H], 412.2
C-H: CC(=O)O[CH]CCCCCl + [H], 411.1
C-H: CC(=O)OCCCC[CH]Cl + [H], 408.8
C-H: CC(=O)OCCC[CH]CCl + [H], 408.3
C-C: [CH3] + O=[C]OCCCCCCl, 394.7
C-C: [CH2]COC(C)=O + [CH2]CCCl, 379.8
C-C: [CH2]OC(C)=O + [CH2]CCCCl, 374.8
C-C: [CH2]CCOC(C)=O + [CH2]CCl, 374.7
C-O: CC([O])=O + [CH2]CCCCCl, 374.6
C-C: [CH2]CCCOC(C)=O + [CH2]Cl, 372.1
C-Cl: [CH2]CCCCOC(C)=O + [Cl], 357.5

CCC(O)(CC(F)(F)F)OC

C-F: CCC(O)(C[C](F)F)OC + [F], 529.0
O-H: CCC([O])(CC(F)(F)F)OC + [H], 452.1
C-H: CCC(O)([CH]C(F)(F)F)OC + [H], 432.2
C-H: [CH2]CC(O)(CC(F)(F)F)OC + [H], 423.6
C-C: [CH2]C(O)(CC)OC + F[C](F)F, 417.6
C-H: C[CH]C(O)(CC(F)(F)F)OC + [H], 415.6
C-O: CC[C](CC(F)(F)F)OC + [OH], 411.8
C-H: [CH2]OC(O)(CC)CC(F)(F)F + [H], 407.3
C-C: [CH3] + [CH2]C(O)(CC(F)(F)F)OC, 381.3
C-C: CC[C](O)OC + [CH2]C(F)(F)F, 370.2
C-O: CC[C](O)CC(F)(F)F + C[O], 367.2
C-C: [CH2]C + CO[C](O)CC(F)(F)F, 364.2
C-O: CCC([O])(O)CC(F)(F)F + [CH3], 354.0

NC(=O)c1ccc(Br)cc1C(=O)O

C-H: NC(=O)c1ccc(Br)[c]c1C(=O)O + [H], 480.4
C-H: NC(=O)c1c[c]c(Br)cc1C(=O)O + [H], 479.9
N-H: [NH]C(=O)c1ccc(Br)cc1C(=O)O + [H], 471.2
C-H: NC(=O)c1[c]cc(Br)cc1C(=O)O + [H], 465.5
O-H: NC(=O)c1ccc(Br)cc1C([O])=O + [H], 464.3
C-O: NC(=O)c1ccc(Br)cc1[C]=O + [OH], 448.2
C-C: NC(=O)c1[c]cc(Br)cc1 + O=[C]O, 419.2
C-C: N[C]=O + O=C(O)c1[c]ccc(Br)c1, 409.5
C-N: [NH2] + O=[C]c1ccc(Br)cc1C(=O)O, 407.6
C-Br: NC(=O)c1cc[c]cc1C(=O)O + [Br], 341.3

CC(C)CCCC(N)=O

N-H: CC(C)CCCC([NH])=O + [H], 470.2
C-H: [CH2]C(C)CCCC(N)=O + [H], 424.4
C-H: CC(C)[CH]CCC(N)=O + [H], 415.4
C-H: CC(C)C[CH]CC(N)=O + [H], 413.5
C-N: CC(C)CCC[C]=O + [NH2], 411.9
C-H: C[C](C)CCCC(N)=O + [H], 404.1
C-H: CC(C)CC[CH]C(N)=O + [H], 394.2
C-C: [CH2]C(C)C + [CH2]CC(N)=O, 373.0
C-C: [CH3] + C[CH]CCCC(N)=O, 367.6
C-C: [CH2]CCC(C)C + N[C]=O, 366.2
C-C: C[CH]C + [CH2]CCC(N)=O, 366.1
C-C: [CH2]CC(C)C + [CH2]C(N)=O, 360.5